Reaction thermochemistry, computed (gas phase, 298.15 K, from a machine-learned potential, ±0.8 kcal/mol)

{"reaction": "COc1c[nH]c2cc(Br)ccc12 + ClCl → COc1c[nH]c2cc(Br)c(Cl)cc12 + Cl", "reaction_enthalpy_kcal_per_mol": -26.7}
{"reaction": "COc1c[nH]c2cc(Br)ccc12 + ClCl → COc1c[nH]c2cc(Br)cc(Cl)c12 + Cl", "reaction_enthalpy_kcal_per_mol": -27.5}
{"reaction": "COc1c[nH]c2cc(Br)ccc12 + O[N+](=O)[O-] → COc1c[nH]c2cc(Br)cc([N+](=O)[O-])c12 + O", "reaction_enthalpy_kcal_per_mol": -25.0}
{"reaction": "COc1c[nH]c2cc(Br)ccc12 + ClCl → ClCOc1c[nH]c2cc(Br)ccc12 + Cl", "reaction_enthalpy_kcal_per_mol": -30.4}
{"reaction": "COc1c[nH]c2cc(Br)ccc12 + O[N+](=O)[O-] → COc1c[nH]c2c([N+](=O)[O-])c(Br)ccc12 + O", "reaction_enthalpy_kcal_per_mol": -26.1}
{"reaction": "COc1c[nH]c2cc(Br)ccc12 + Cl → COc1c[nH]c2cc(Cl)ccc12 + Br", "reaction_enthalpy_kcal_per_mol": 1.2}
{"reaction": "COc1c[nH]c2cc(C(N)=O)ccc12 + O[N+](=O)[O-] → COc1c[nH]c2c([N+](=O)[O-])c(C(N)=O)ccc12 + O", "reaction_enthalpy_kcal_per_mol": -27.1}
{"reaction": "COc1c[nH]c2cc(C(N)=O)ccc12 + O → COc1c[nH]c2cc(C(=O)O)ccc12 + N", "reaction_enthalpy_kcal_per_mol": -0.2}
{"reaction": "COc1c[nH]c2cc(C(N)=O)ccc12 + ClCl → COc1c[nH]c2cc(C(N)=O)c(Cl)cc12 + Cl", "reaction_enthalpy_kcal_per_mol": -26.4}
{"reaction": "COc1c[nH]c2cc(C(N)=O)ccc12 + C → COc1c[nH]c2cc(C)ccc12 + NC=O", "reaction_enthalpy_kcal_per_mol": 9.6}
{"reaction": "COc1c[nH]c2cc(C(N)=O)ccc12 + ClCl → COc1c(Cl)[nH]c2cc(C(N)=O)ccc12 + Cl", "reaction_enthalpy_kcal_per_mol": -25.3}
{"reaction": "COc1c[nH]c2cc(C(N)=O)ccc12 + O[N+](=O)[O-] → COc1c([N+](=O)[O-])[nH]c2cc(C(N)=O)ccc12 + O", "reaction_enthalpy_kcal_per_mol": -26.5}
{"reaction": "COc1c[nH]c2cc(C(N)=O)ccc12 + ClCl → NC(=O)c1ccc2c(OCCl)c[nH]c2c1 + Cl", "reaction_enthalpy_kcal_per_mol": -30.4}
{"reaction": "COc1c[nH]c2cc(Cc3ccccc3)ccc12 + ClCl → COc1c(Cl)[nH]c2cc(Cc3ccccc3)ccc12 + Cl", "reaction_enthalpy_kcal_per_mol": -25.5}
{"reaction": "COc1c[nH]c2cc(Cc3ccccc3)ccc12 + O[N+](=O)[O-] → COc1c[nH]c2cc(Cc3ccccc3[N+](=O)[O-])ccc12 + O", "reaction_enthalpy_kcal_per_mol": -29.2}
{"reaction": "COc1c[nH]c2cc(Cc3ccccc3)ccc12 + O[N+](=O)[O-] → COc1c[nH]c2c([N+](=O)[O-])c(Cc3ccccc3)ccc12 + O", "reaction_enthalpy_kcal_per_mol": -31.6}
{"reaction": "COc1c[nH]c2cc(Cc3ccccc3)ccc12 + ClCl → COc1c[nH]c2cc(C(Cl)c3ccccc3)ccc12 + Cl", "reaction_enthalpy_kcal_per_mol": -28.7}
{"reaction": "COc1c[nH]c2cc(Cc3ccccc3)ccc12 + ClCl → ClCOc1c[nH]c2cc(Cc3ccccc3)ccc12 + Cl", "reaction_enthalpy_kcal_per_mol": -30.5}
{"reaction": "COc1c[nH]c2cc(Cc3ccccc3)ccc12 + C → COc1c[nH]c2cc(C)ccc12 + Cc1ccccc1", "reaction_enthalpy_kcal_per_mol": 2.8}
{"reaction": "COc1c[nH]c2cc(Cc3ccccc3)ccc12 + ClCl → COc1c[nH]c2cc(Cc3cccc(Cl)c3)ccc12 + Cl", "reaction_enthalpy_kcal_per_mol": -29.8}
{"reaction": "COc1c[nH]c2cc(N(C)C)ccc12 + ClCl → COc1c[nH]c2cc(N(C)C)c(Cl)cc12 + Cl", "reaction_enthalpy_kcal_per_mol": -28.6}
{"reaction": "COc1c[nH]c2cc(N(C)C)ccc12 + O[N+](=O)[O-] → COc1c([N+](=O)[O-])[nH]c2cc(N(C)C)ccc12 + O", "reaction_enthalpy_kcal_per_mol": -30.2}
{"reaction": "COc1c[nH]c2cc(N(C)C)ccc12 + ClCl → CN(C)c1ccc2c(OCCl)c[nH]c2c1 + Cl", "reaction_enthalpy_kcal_per_mol": -30.8}
{"reaction": "COc1c[nH]c2cc(N(C)C)ccc12 + ClCl → COc1c[nH]c2cc(N(C)CCl)ccc12 + Cl", "reaction_enthalpy_kcal_per_mol": -35.0}
{"reaction": "COc1c[nH]c2cc(N(C)C)ccc12 + ClCl → COc1c[nH]c2cc(N(C)C)cc(Cl)c12 + Cl", "reaction_enthalpy_kcal_per_mol": -29.2}
{"reaction": "COc1c[nH]c2cc(N(C)C)ccc12 + O[N+](=O)[O-] → COc1c[nH]c2cc(N(C)C)cc([N+](=O)[O-])c12 + O", "reaction_enthalpy_kcal_per_mol": -28.1}
{"reaction": "COc1c[nH]c2cc(N)ccc12 + O[N+](=O)[O-] → COc1c([N+](=O)[O-])[nH]c2cc(N)ccc12 + O", "reaction_enthalpy_kcal_per_mol": -29.2}
{"reaction": "COc1c[nH]c2cc(N)ccc12 + ClCl → COc1c[nH]c2cc(N)c(Cl)cc12 + Cl", "reaction_enthalpy_kcal_per_mol": -30.2}
{"reaction": "COc1c[nH]c2cc(N)ccc12 + ClCl → Nc1ccc2c(OCCl)c[nH]c2c1 + Cl", "reaction_enthalpy_kcal_per_mol": -30.8}
{"reaction": "COc1c[nH]c2cc(N)ccc12 + O[N+](=O)[O-] → COc1c[nH]c2cc(N)cc([N+](=O)[O-])c12 + O", "reaction_enthalpy_kcal_per_mol": -26.8}
{"reaction": "COc1c[nH]c2cc(N)ccc12 + ClCl → COc1c[nH]c2cc(N)cc(Cl)c12 + Cl", "reaction_enthalpy_kcal_per_mol": -28.3}
{"reaction": "COc1c[nH]c2cc(OC(C)=O)ccc12 + ClCl → COc1c[nH]c2cc(OC(C)=O)c(Cl)cc12 + Cl", "reaction_enthalpy_kcal_per_mol": -28.3}
{"reaction": "COc1c[nH]c2cc(OC(C)=O)ccc12 + C → CC + COc1c[nH]c2cc(OC=O)ccc12", "reaction_enthalpy_kcal_per_mol": 10.0}
{"reaction": "COc1c[nH]c2cc(OC(C)=O)ccc12 + ClCl → COc1c[nH]c2cc(OC(=O)CCl)ccc12 + Cl", "reaction_enthalpy_kcal_per_mol": -23.0}
{"reaction": "COc1c[nH]c2cc(OC(C)=O)ccc12 + ClCl → CC(=O)Oc1ccc2c(OCCl)c[nH]c2c1 + Cl", "reaction_enthalpy_kcal_per_mol": -30.6}
{"reaction": "COc1c[nH]c2cc(OC(C)=O)ccc12 + ClCl → COc1c[nH]c2c(Cl)c(OC(C)=O)ccc12 + Cl", "reaction_enthalpy_kcal_per_mol": -29.5}
{"reaction": "COc1c[nH]c2cc(OC(C)=O)ccc12 + O → CC(=O)O + COc1c[nH]c2cc(O)ccc12", "reaction_enthalpy_kcal_per_mol": -1.7}
{"reaction": "COc1c[nH]c2cc(OC(C)=O)ccc12 + O[N+](=O)[O-] → COc1c([N+](=O)[O-])[nH]c2cc(OC(C)=O)ccc12 + O", "reaction_enthalpy_kcal_per_mol": -27.6}
{"reaction": "COc1c[nH]c2cc(OC(C)=O)ccc12 + O[N+](=O)[O-] → COc1c[nH]c2cc(OC(C)=O)c([N+](=O)[O-])cc12 + O", "reaction_enthalpy_kcal_per_mol": -28.1}